Relaxed molecules, computed positions (Å). Atoms in no particular order

atom	x (Å)	y (Å)	z (Å)
O1	-2.551	-0.350	1.827
O2	0.400	1.527	0.197
C3	-1.947	0.859	-1.500
C4	-0.933	1.628	0.647
H5	-1.029	1.424	1.711
C6	-0.971	-0.024	-2.262
H7	3.412	-2.609	1.288
C8	3.197	-0.763	0.204
H9	4.171	-0.824	-0.263
H10	-1.128	0.089	-3.335
H11	-0.289	-0.538	1.871
H12	0.056	0.240	-2.030
H13	-1.796	1.908	-1.757
C14	0.683	-0.582	1.402
H15	2.688	1.107	-0.741
C16	2.377	0.319	-0.071
H17	1.181	-2.434	2.344
C18	-2.577	-0.164	0.627
H19	-3.240	-0.734	-0.042
N20	-1.827	0.743	-0.051
C21	1.123	0.409	0.532
C22	1.523	-1.664	1.667
H23	-1.201	2.661	0.435
C24	2.774	-1.763	1.076
H25	-1.122	-1.070	-2.002
H26	-2.972	0.606	-1.771

Bonds of each atom but hydrogen, with their lengths:
O1: C18 1.215
O2: C4 1.411, C21 1.373
C3: C6 1.521, H13 1.091, N20 1.459, H26 1.090
C4: O2 1.411, H5 1.088, N20 1.439, H23 1.088
C6: C3 1.521, H10 1.090, H12 1.085, H25 1.088
C8: H9 1.082, C16 1.385, C24 1.393
C14: H11 1.080, C21 1.390, C22 1.395
C16: C8 1.385, H15 1.080, C21 1.394
C18: O1 1.215, H19 1.101, N20 1.358
N20: C3 1.459, C4 1.439, C18 1.358
C21: O2 1.373, C14 1.390, C16 1.394
C22: C14 1.395, H17 1.081, C24 1.387
C24: H7 1.081, C8 1.393, C22 1.387

Double bond: O1=C18
Aromatic bonds: C8:C16, C8:C24, C14:C21, C14:C22, C16:C21, C22:C24

SMILES: CCN(C=O)COc1ccccc1

Atoms in the order of the SMILES: C6, C3, N20, C18, O1, C4, O2, C21, C16, C8, C24, C22, C14


atom	x (Å)	y (Å)	z (Å)
H1	-3.846	-0.297	3.171
H2	-2.334	1.388	0.131
C3	-2.138	0.556	2.145
H4	-4.240	0.471	1.633
H5	1.336	-0.188	-1.820
H6	-3.448	-1.106	1.649
H7	0.273	-0.814	1.821
C8	2.714	-0.291	-3.927
H9	4.580	-0.660	-3.066
H10	-2.928	2.558	2.377
C11	-3.498	-0.140	2.150
C12	3.585	-1.111	-3.090
H13	1.353	0.984	-5.215
C14	3.093	-1.303	-1.683
C15	1.552	-1.024	0.194
H16	-1.426	-0.079	2.672
C17	-1.676	0.769	0.735
C18	1.963	-0.793	-1.176
H19	-2.561	1.752	3.903
H20	2.215	-1.641	0.790
H21	3.713	-2.087	-3.564
C22	-2.221	1.894	2.878
C23	-0.563	0.292	0.150
C24	0.435	-0.547	0.786
H25	-1.252	2.391	2.900
C26	1.988	0.388	-4.609
H27	-0.396	0.555	-0.887
H28	3.731	-1.911	-1.049

Bonds of each atom but hydrogen, with their lengths:
C3: C11 1.528, H16 1.090, C17 1.499, C22 1.528
C8: C12 1.460, C26 1.206
C11: H1 1.090, C3 1.528, H4 1.091, H6 1.089
C12: C8 1.460, H9 1.093, C14 1.503, H21 1.093
C14: C12 1.503, C18 1.339, H28 1.086
C15: C18 1.449, H20 1.084, C24 1.351
C17: H2 1.087, C3 1.499, C23 1.345
C18: H5 1.083, C14 1.339, C15 1.449
C22: C3 1.528, H10 1.092, H19 1.089, H25 1.089
C23: C17 1.345, C24 1.451, H27 1.083
C24: H7 1.081, C15 1.351, C23 1.451
C26: C8 1.206, H13 1.061

Double bonds: C14=C18, C15=C24, C17=C23
Triple bond: C8#C26

SMILES: C#CC/C=C/C=C\C=C/C(C)C

Atoms in the order of the SMILES: C26, C8, C12, C14, C18, C15, C24, C23, C17, C3, C11, C22


atom	x (Å)	y (Å)	z (Å)
O1	0.929	0.179	1.562
H2	-2.389	-3.338	-0.784
C3	1.451	1.151	1.036
O4	-2.133	-2.465	-1.084
O5	2.562	1.476	3.126
H6	1.707	2.551	-0.586
O7	2.974	2.967	1.512
H8	-0.779	-1.742	-2.306
C9	-2.017	-1.598	0.047
C10	-0.086	-0.425	-1.084
C11	-1.460	-0.273	-0.423
H12	0.505	1.305	-2.262
H13	-1.379	0.382	0.444
H14	-2.140	0.187	-1.142
H15	-1.340	-2.034	0.788
H16	1.995	0.687	3.158
C17	1.248	1.607	-0.331
H18	0.533	-1.059	-0.441
C19	0.580	0.901	-1.260
O20	-0.190	-0.984	-2.383
C21	2.419	1.980	1.903
H22	-2.994	-1.453	0.511

Bonds of each atom but hydrogen, with their lengths:
O1: C3 1.222
C3: O1 1.222, C17 1.455, C21 1.541
O4: H2 0.958, C9 1.430
O5: H16 0.972, C21 1.330
O7: C21 1.198
C9: O4 1.430, C11 1.512, H15 1.094, H22 1.091
C10: C11 1.532, H18 1.095, C19 1.494, O20 1.418
C11: C9 1.512, C10 1.532, H13 1.090, H14 1.091
C17: C3 1.455, H6 1.080, C19 1.345
C19: C10 1.494, H12 1.083, C17 1.345
O20: H8 0.963, C10 1.418
C21: C3 1.541, O5 1.330, O7 1.198

Double bonds: O1=C3, O7=C21, C17=C19

SMILES: O=C(O)C(=O)/C=C\[C@H](O)CCO

Atoms in the order of the SMILES: O7, C21, O5, C3, O1, C17, C19, C10, O20, C11, C9, O4